**Conformers, computed (isolated molecules, atoms numbered as in the SMILES, hydrogens last, ±0.004 eV)**

**C[S@](=O)C1C=CC=C1**

conformer: shape | ΔE (eV)
1: C1-S2-C4-C5 -64° | 0.000
2: C1-S2-C4-C5 176° | 0.006
3: C1-S2-C4-C5 180° | 0.111

**C1CN[C@]23CCCC[C@@H]2NC[C@H]3C1**

1: C5 on C4 axial; C9 on C4 equatorial; C11 on C12 equatorial; N3 on C4 axial; C12 on C4 equatorial; N10 on C9 equatorial | 0.000
2: C5 on C4 axial; C9 on C4 equatorial; C11 on C12 equatorial; N3 on C4 axial; C12 on C4 equatorial; N10 on C9 equatorial | 0.042
3: differs in other angles | 0.079
4: differs in other angles | 0.172
5: differs in other angles | 0.176